Heats of reaction, calculated (gas phase, 298.15 K, machine-learned potential, ±0.8 kcal/mol)

reaction	type	ΔH (kcal/mol)	ΔG (kcal/mol)
N#Cc1cccc2cc(S)[nH]c12 + water (O) = NC(=O)c1cccc2cc(S)[nH]c12	addition of water to the C≡N bond	-20.9	-9.3
N#Cc1cccc2cc(S)[nH]c12 + nitric acid (O[N+](=O)[O-]) = N#Cc1cccc2c([N+](=O)[O-])c(S)[nH]c12 + water (O)	nitration of the aromatic ring with nitric acid	-30.7	-28.6
N#Cc1cccc2cc(S)[nH]c12 + methane (C) = hydrogen cyanide (C#N) + Cc1cccc2cc(S)[nH]c12	exchange of groups with methane	9.6	9.0
N#Cc1cccc2cc(S)[nH]c12 + nitric acid (O[N+](=O)[O-]) = N#Cc1c([N+](=O)[O-])ccc2cc(S)[nH]c12 + water (O)	nitration of the aromatic ring with nitric acid	-25.3	-23.9
N#Cc1cccc2cc(S)[nH]c12 + chlorine (ClCl) = N#Cc1cc(Cl)cc2cc(S)[nH]c12 + hydrogen chloride (Cl)	chlorination of the aromatic ring	-27.9	-27.4
N#Cc1cccc2cc(S)[nH]c12 + chlorine (ClCl) = N#Cc1ccc(Cl)c2cc(S)[nH]c12 + hydrogen chloride (Cl)	chlorination of the aromatic ring	-29.4	-28.9